Calculated positions (nm), displacements from the relaxed shape (nm), forces (kJ/mol/nm, ±9) and work on the way back, half of force times distance (kJ/mol), distorted molecules. Atoms in the order of the SMILES, hydrogens last

**O=C(CC(F)(F)F)NCc1ccc(F)cc1**

atom x y z dx dy dz Fx Fy Fz work
O1 0.2279 -0.1133 -0.0948 0.0000 0.0000 0.0000 -83 -1 89 0.0
C2 0.1223 -0.0950 -0.1527 0.0000 0.0000 0.0000 -31 -47 -122 0.0
C3 0.1203 -0.0374 -0.2938 0.0000 0.0000 0.0000 -7 27 15 0.0
C4 0.0414 0.0902 -0.3070 0.0000 0.0000 0.0000 -2 21 -1 0.0
F5 0.0589 0.1449 -0.4275 0.0000 0.0000 0.0000 -2 -11 17 0.0
F6 0.0769 0.1808 -0.2158 0.0000 0.0000 0.0000 -7 -18 -18 0.0
F7 -0.0910 0.0694 -0.2925 0.0000 0.0000 0.0000 15 -4 3 0.0
N8 0.0015 -0.1271 -0.1006 0.0000 0.0000 0.0000 66 -500 -1031 0.0
C9 -0.0116 -0.1719 0.0373 0.0000 0.0000 0.0000 2633 -3779 -3774 0.0
C10 -0.0013 -0.0628 0.1148 0.0376 -0.0043 -0.0178 -12433 888 6020 289.2
C11 -0.1638 -0.0440 0.1923 0.0000 0.0000 0.0000 2341 684 -543 0.0
C12 -0.1903 0.0623 0.2783 0.0000 0.0000 0.0000 -294 -1883 -1205 0.0
C13 -0.0894 0.1533 0.3027 0.0000 0.0000 0.0000 2023 767 -267 0.0
F14 -0.1138 0.2564 0.3853 0.0000 0.0000 0.0000 -111 -95 -19 0.0
C15 0.0361 0.1421 0.2454 0.0000 0.0000 0.0000 -1661 721 1173 0.0
C16 0.0609 0.0353 0.1602 0.0000 0.0000 0.0000 6367 2882 -407 0.0
H17 0.2231 -0.0159 -0.3210 0.0000 0.0000 0.0000 6 0 3 0.0
H18 0.0789 -0.1092 -0.3644 0.0000 0.0000 0.0000 0 -2 6 0.0
H19 -0.0808 -0.0943 -0.1478 0.0000 0.0000 0.0000 -49 17 15 0.0
H20 -0.0922 -0.2450 0.0420 0.0000 0.0000 0.0000 -140 595 524 0.0
H21 0.0815 -0.2219 0.0625 0.0000 0.0000 0.0000 229 -1081 -645 0.0
H22 -0.2416 -0.1163 0.1720 0.0000 0.0000 0.0000 48 -157 -106 0.0
H23 -0.2866 0.0748 0.3254 0.0000 0.0000 0.0000 -81 -21 29 0.0
H24 0.1119 0.2156 0.2678 0.0000 0.0000 0.0000 20 -88 -68 0.0
H25 0.1582 0.0244 0.1143 0.0000 0.0000 0.0000 1152 1084 316 0.0

Sum of the work: 289.2 kJ/mol. Energy above the relaxed shape: 366.6 kJ/mol

**C/C=C/C=C/NC(C)=O**

atom x y z dx dy dz Fx Fy Fz work
C1 -0.2506 -0.0495 -0.3680 -0.0094 -0.0003 -0.0083 3483 1635 -429 14.8
C2 -0.1765 -0.0864 -0.2232 0.0045 -0.0011 0.0047 -9048 -7328 -5137 28.4
C3 -0.1011 -0.0098 -0.1686 -0.0035 -0.0033 -0.0099 8215 9414 6649 62.8
C4 -0.0315 -0.0284 -0.0154 0.0079 0.0139 0.0155 -7904 6098 -15470 108.7
C5 0.0557 0.0293 0.0356 0.0121 -0.0098 -0.0004 11011 10418 5813 -14.4
N6 0.1104 -0.0183 0.1561 0.0091 -0.0254 -0.0024 8873 13351 -8877 118.5
C7 0.1929 0.0896 0.2176 0.0076 -0.0030 -0.0076 -3056 -231 869 14.6
C8 0.2252 0.0229 0.3511 -0.0093 -0.0195 -0.0075 2091 2399 3446 46.0
O9 0.2068 0.2140 0.1845 -0.0091 0.0127 0.0037 -150 -5784 929 34.3
H10 -0.2208 0.0765 -0.4076 -0.0120 0.0269 -0.0158 -638 -3841 1348 58.5
H11 -0.3578 -0.0526 -0.3692 -0.0076 -0.0034 -0.0148 -400 -253 379 0.9
H12 -0.2076 -0.1219 -0.4479 0.0057 -0.0008 -0.0111 -806 1302 1208 9.5
H13 -0.2243 -0.1909 -0.1681 -0.0172 -0.0088 0.0184 1601 2859 -1608 41.1
H14 -0.0700 0.1024 -0.2132 0.0008 0.0118 -0.0141 -842 -3118 871 24.9
H15 -0.0539 -0.1061 0.0107 0.0111 0.0332 0.0002 -4499 -14482 5192 264.9
H16 0.1054 0.1475 0.0147 0.0330 0.0110 0.0154 -1541 -3691 128 44.7
H17 0.0685 -0.0732 0.2033 -0.0117 0.0086 0.0032 -6238 -8642 7882 -11.9
H18 0.2285 -0.0952 0.3719 0.0070 -0.0304 0.0007 -559 2764 -1040 44.3
H19 0.3338 0.0612 0.3615 -0.0058 -0.0068 -0.0071 -1312 -815 619 -4.4
H20 0.1628 0.0880 0.4457 -0.0170 -0.0060 0.0084 1720 -2054 -2770 20.1

Sum of the work: 906.4 kJ/mol. Energy above the relaxed shape: 953.1 kJ/mol

**CC[C@@H]1C[C@@H]1/C=C/CC(=O)O**

atom x y z dx dy dz Fx Fy Fz work
C1 -0.1388 -0.2208 0.0147 -0.0016 0.0041 -0.0030 2450 -5010 223 12.6
C2 0.0149 -0.2054 0.0253 0.0021 -0.0065 0.0055 -1832 4614 -2593 24.0
C3 0.0649 -0.1759 -0.1227 -0.0036 -0.0001 -0.0046 1587 2187 2784 9.4
C4 0.1959 -0.0969 -0.1339 0.0028 -0.0024 0.0022 -3826 1237 1722 4.9
C5 0.0655 -0.0291 -0.1865 0.0039 0.0091 -0.0040 1460 -3224 3243 18.3
C6 -0.0055 0.0700 -0.1155 0.0004 -0.0041 -0.0015 -495 4396 3339 11.6
C7 0.0421 0.1555 -0.0111 -0.0028 0.0073 0.0044 2583 -5958 -4245 34.7
C8 -0.0361 0.2488 0.0564 -0.0042 -0.0066 0.0018 741 4315 1485 14.5
C9 -0.0459 0.2224 0.2045 0.0031 -0.0037 0.0030 -3092 5569 -3151 19.8
O10 0.0004 0.1371 0.2619 0.0042 0.0054 0.0013 2990 -5736 3467 7.0
O11 -0.1162 0.3219 0.2672 0.0067 0.0006 0.0049 -178 210 -1022 3.0
H12 -0.1586 -0.3155 -0.0483 0.0025 -0.0044 -0.0035 16 1576 544 4.4
H13 -0.1807 -0.2452 0.1079 -0.0052 -0.0010 -0.0098 -472 -328 1427 5.6
H14 -0.1893 -0.1409 -0.0178 0.0010 -0.0021 0.0050 -1390 2919 -1649 7.9
H15 0.0659 -0.2834 0.0683 0.0012 0.0005 0.0034 956 -1913 804 -1.5
H16 0.0337 -0.1107 0.0855 -0.0003 0.0017 0.0027 13 -1141 -549 1.7
H17 0.0572 -0.2570 -0.1855 0.0025 0.0014 0.0015 -395 -1451 -1510 2.6
H18 0.2570 -0.1181 -0.2102 -0.0074 0.0055 0.0015 2423 -873 -2234 13.0
H19 0.2356 -0.0567 -0.0413 -0.0012 -0.0038 0.0051 111 -155 -256 0.4
H20 0.0483 -0.0343 -0.2863 0.0027 0.0059 0.0032 -235 -64 -2722 4.9
H21 -0.1093 0.0911 -0.1455 -0.0018 -0.0035 0.0010 356 -232 -42 -0.1
H22 0.1499 0.1269 0.0173 0.0041 -0.0035 -0.0023 -1679 1002 -46 5.1
H23 0.0204 0.3559 0.0531 0.0025 0.0035 0.0056 -1314 -1980 48 5.0
H24 -0.1304 0.2639 0.0085 0.0007 -0.0043 -0.0027 -732 144 17 0.6
H25 -0.1302 0.2896 0.3551 -0.0012 -0.0059 0.0000 -43 -101 916 -0.3

Sum of the work: 209.2 kJ/mol. Energy above the relaxed shape: 209.0 kJ/mol

**C#CC[C@@H]1C(=O)OC[C@@H]1CCl**

atom x y z dx dy dz Fx Fy Fz work
C1 0.0891 -0.1872 -0.2653 0.0034 -0.0013 0.0021 -4048 -10933 -12764 13.2
C2 0.1117 -0.1209 -0.1818 -0.0071 -0.0049 -0.0070 3478 10436 11358 77.7
C3 0.1473 -0.0253 -0.0807 -0.0062 0.0051 -0.0191 4109 -718 5212 64.3
C4 0.0461 0.0729 -0.0259 0.0039 0.0040 0.0047 -2333 -1217 -3525 15.3
C5 0.0883 0.1609 0.0787 0.0094 -0.0035 -0.0027 -2692 1086 2096 17.4
O6 0.1929 0.2079 0.1026 0.0056 0.0016 -0.0065 893 345 377 -1.6
O7 -0.0309 0.1951 0.1589 0.0024 -0.0062 0.0116 376 76 -425 2.2
C8 -0.1563 0.1368 0.1140 -0.0087 0.0060 0.0175 5371 2822 -9200 95.4
C9 -0.0936 0.0197 0.0087 0.0007 0.0053 -0.0033 -601 -798 2391 6.3
C10 -0.0871 -0.1177 0.0830 0.0036 -0.0004 -0.0042 -1631 2010 1644 6.8
Cl11 -0.0016 -0.1082 0.2473 -0.0030 -0.0007 0.0072 -378 -60 -1006 3.0
H12 0.0583 -0.2614 -0.3404 -0.0006 -0.0138 0.0091 513 1000 818 3.3
H13 0.1686 -0.0936 0.0276 -0.0060 -0.0019 0.0015 -189 1444 -2914 3.0
H14 0.2602 0.0325 -0.0871 0.0157 0.0070 -0.0040 -3186 -1625 -377 29.9
H15 0.0180 0.1306 -0.1139 -0.0091 -0.0017 0.0046 326 988 -22 2.4
H16 -0.2024 0.0837 0.1781 0.0036 -0.0142 -0.0040 -3339 -2664 4941 -3.0
H17 -0.2166 0.2093 0.0378 -0.0100 0.0092 0.0012 1142 -1367 2430 10.5
H18 -0.1610 -0.0021 -0.0760 -0.0028 -0.0001 -0.0013 483 464 101 0.8
H19 -0.0356 -0.1878 0.0266 0.0091 0.0076 -0.0007 805 -1369 -846 1.2
H20 -0.1907 -0.1506 0.1083 0.0007 -0.0027 -0.0060 899 79 -290 -1.1

Sum of the work: 347.1 kJ/mol. Energy above the relaxed shape: 367.2 kJ/mol

**C=C[C@@H](CF)OC/C=C/CC(C)=O**

atom x y z dx dy dz Fx Fy Fz work
C1 -0.0486 0.0993 -0.4373 0.0013 -0.0015 -0.0039 450 2139 1719 4.7
C2 0.0289 0.1426 -0.3359 -0.0007 -0.0010 -0.0003 -420 846 -589 0.2
C3 0.1262 0.0586 -0.2640 -0.0017 0.0022 0.0000 1064 -1683 -455 2.8
C4 0.2720 0.1015 -0.2892 0.0011 -0.0005 -0.0033 -809 -47 1675 3.2
F5 0.3027 0.0908 -0.4189 -0.0002 -0.0011 0.0011 366 -124 -1362 0.7
O6 0.1137 0.0628 -0.1234 0.0021 0.0011 -0.0001 -639 -312 61 0.8
C7 -0.0067 -0.0020 -0.0807 0.0017 -0.0017 -0.0020 -473 1064 1125 2.4
C8 -0.0163 0.0120 0.0718 -0.0002 -0.0028 0.0025 285 620 -1763 3.1
C9 -0.0300 -0.0889 0.1551 -0.0013 -0.0010 0.0022 55 -1325 -218 -0.4
C10 -0.0394 -0.0721 0.3029 0.0001 0.0017 0.0019 191 -1305 -472 1.5
C11 -0.1636 -0.1384 0.3593 0.0000 0.0007 0.0001 -551 13 398 0.0
C12 -0.1860 -0.1174 0.5082 0.0000 0.0010 0.0014 -998 259 -517 0.2
O13 -0.2421 -0.2031 0.2922 -0.0026 0.0015 0.0009 625 381 238 0.4
H14 -0.0475 -0.0001 -0.4636 0.0000 0.0023 0.0023 17 -2008 -652 3.1
H15 -0.1190 0.1651 -0.4841 -0.0011 -0.0023 0.0001 -73 171 -285 0.2
H16 0.0320 0.2484 -0.3040 0.0049 0.0011 -0.0003 -319 -511 -283 1.0
H17 0.1169 -0.0479 -0.3013 -0.0009 -0.0009 -0.0017 18 787 378 0.7
H18 0.2799 0.2048 -0.2571 -0.0026 -0.0012 -0.0017 230 297 -17 0.5
H19 0.3399 0.0402 -0.2282 0.0009 0.0011 0.0008 -243 95 -236 0.2
H20 -0.0091 -0.1059 -0.1096 -0.0007 0.0003 -0.0032 202 -481 -146 -0.1
H21 -0.0946 0.0474 -0.1279 -0.0002 0.0002 -0.0010 477 -203 228 0.2
H22 -0.0097 0.1137 0.1078 0.0024 -0.0027 0.0004 -38 118 85 0.2
H23 -0.0341 -0.1917 0.1122 -0.0007 -0.0030 -0.0011 -31 794 563 1.5
H24 0.0473 -0.1208 0.3509 0.0010 -0.0003 0.0002 -249 128 -23 0.1
H25 -0.0349 0.0312 0.3296 0.0029 0.0000 -0.0012 -101 701 288 0.3
H26 -0.0986 -0.1445 0.5642 -0.0014 0.0030 0.0013 382 -189 339 0.3
H27 -0.2077 -0.0113 0.5283 -0.0044 0.0013 0.0017 190 -277 -136 0.7
H28 -0.2745 -0.1749 0.5377 -0.0029 0.0014 -0.0020 394 49 54 0.6

Sum of the work: 29.1 kJ/mol. Energy above the relaxed shape: 29.3 kJ/mol